Computed isomers (isolated molecules, 298.15 K):

C11H15N3O (±0.2 kcal/mol):

isomer	enthalpy above the lowest of these (kcal/mol)
CN(C)CC(=O)/N=C\c1ccc(N)cc1	2.6
CN(C)CC(=O)/N=C/c1ccc(N)cc1	0.0

C7H11NO3 (±0.5 kcal/mol):

isomer	enthalpy above the lowest of these (kcal/mol)
CC(=O)CCOC(=N)CC=O	32.2
C=CCNC(=O)OCC(C)=O	22.1
C=CCC(=O)NCC(=O)OC	19.0
NC(=O)C(=O)C1CCOCC1	13.8
O=C[C@@H]1CCC[C@@H](C(=O)O)N1	11.7
CC(=O)N/C=C\CCC(=O)O	0.0

C11H18Si (±0.2 kcal/mol):

isomer	enthalpy above the lowest of these (kcal/mol)
C#C[C@@H]1CCC=C[C@@H]1[Si](C)(C)C	0.4
C#C[C@@H]1CCC=C[C@H]1[Si](C)(C)C	0.0

C13H16F3NO (±0.3 kcal/mol):

isomer	enthalpy above the lowest of these (kcal/mol)
Nc1ccc([C@H]2CC[C@@H](OC(F)(F)F)CC2)cc1	6.6
Nc1ccc([C@H]2CC[C@H](OC(F)(F)F)CC2)cc1	0.0

C6H14N2O (±0.19 kcal/mol):

isomer	enthalpy above the lowest of these (kcal/mol)
CO[C@@H]1C[C@H](N)CCN1	1.0
CO[C@@H]1C[C@@H](N)CCN1	0.0

C7H12N2O3 (±0.2 kcal/mol):

isomer	enthalpy above the lowest of these (kcal/mol)
COC[C@@H]1C(=O)N[C@H]1NC(C)=O	1.7
COC[C@@H]1C(=O)N[C@@H]1NC(C)=O	0.0

C9H6N2O2 (±0.6 kcal/mol):

isomer	enthalpy above the lowest of these (kcal/mol)
N#Cc1ccc(/C=C/[N+](=O)[O-])cc1	78.6
N#C/C=C/c1ccc([N+](=O)[O-])cc1	77.9
N#C/C=C/c1cccc([N+](=O)[O-])c1	77.8
N#CCC(=O)C(=O)c1ccncc1	24.4
N#CC(=O)C(=O)c1ccc(N)cc1	20.6
O=Cc1ccc2nc(C=O)[nH]c2c1	0.0

C5H11NO2 (±0.4 kcal/mol):

isomer	enthalpy above the lowest of these (kcal/mol)
CC[C@@](N)(O)[C@@H]1CO1	31.5
CN(C=O)CCCO	8.8
CCOCNC(C)=O	6.4
CCCOCC(N)=O	5.5
CCCC(=O)OCN	0.0